Deprotonation enthalpies of COc1cccc(C(=O)CC(C)=O)c1 (calculated, isolated molecules, 298.15 K, ±2 kJ/mol)

ion formed,atom,deprotonation enthalpy (kJ/mol)
COc1cccc(C(=O)[CH-]C(C)=O)c1,C,1411.1
[CH2-]C(=O)CC(=O)c1cccc(OC)c1,C,1479.4